Geometry (calculated, gas phase, Å, at the energy minimum)

53
C17H30N4O2
C -0.8259 1.5704 -1.8365
H -0.5689 2.5396 0.7015
C -0.7673 0.6273 -3.0434
O 1.0562 4.6415 -2.0067
C -3.2003 -0.0398 -2.9442
H 2.3376 2.6446 -2.1067
C -0.9502 0.7909 -0.4936
C 0.7300 -1.4309 3.6779
C -0.5297 -0.6743 -0.6737
C 0.1425 3.8432 -2.1441
H 1.7269 3.2985 0.2212
H 0.5049 -0.7231 -1.0119
H -2.0226 0.7680 -0.2583
C -1.7550 -0.5316 -2.9329
H -0.7113 -2.7329 2.6745
H 1.4752 0.4434 0.7852
H 2.8686 -1.7038 3.6961
H -3.8925 -0.8815 -2.9516
H -1.4339 -1.5698 1.0236
C -1.4447 -1.3788 -1.6793
H -2.3822 -1.6234 -1.1699
C 1.8059 -3.4971 4.2254
H -0.0636 -1.3895 4.4247
H -1.0643 5.2186 -2.8837
C -0.2906 1.4826 0.7143
N -1.1209 4.2685 -2.5558
O 1.6937 -1.6666 0.7594
H 2.9753 2.0600 0.1499
H 2.7186 -4.0664 4.3935
H -0.7382 1.0537 1.6131
N 0.2850 2.5120 -1.8737
C 1.9172 2.2542 -0.0312
H 2.0662 -3.6484 2.0949
H 0.7139 -4.6231 2.6795
C 0.5703 -1.8364 1.2176
C 1.2484 -3.6841 2.8142
H -0.9572 1.2019 -3.9533
H -3.4000 0.5671 -3.8286
H 0.2460 0.2312 -3.1372
H -3.4281 0.5627 -2.0637
C 2.0090 -1.9879 4.3047
H 1.7261 1.0165 -1.7859
N -0.5472 -1.4065 0.5787
H 2.1720 -1.6209 5.3168
C 0.3408 -2.4608 2.5746
H -0.9841 -2.3281 -1.9547
H -1.7277 2.1724 -1.9041
H 0.8618 -0.4259 3.2764
N 1.1510 1.4005 0.8572
H -1.6200 -1.1622 -3.8132
H 1.0718 -3.8122 4.9712
H -1.6159 3.6675 -3.1928
C 1.6273 2.0694 -1.5155
SMILES: C[C@H]1C[C@H]2[C@H](CNCCN2C(N)=O)[C@@H](NC(=O)C2CCCC2)C1

53
C17H30N4O2
H 0.8622 -1.5043 1.5900
H -0.0721 -2.4922 -0.9739
O -3.5969 -1.6118 -0.5989
H 0.7866 0.8868 2.4704
C -0.3153 1.0832 0.6247
H -1.9816 1.0977 4.9877
H 1.7060 1.6617 0.2935
H -0.9052 2.4194 4.5309
H -0.2522 0.8033 4.8028
H -1.1883 1.6350 0.2667
O -0.3139 1.6357 -2.1084
C -1.5888 -0.4723 2.7433
H 1.9489 2.6022 -5.2271
N 0.4440 -2.6224 -0.1148
C 2.0235 2.1770 -2.1704
C 1.8410 3.3270 -3.1848
N 0.8141 1.5555 -0.1551
C -3.0543 -2.4831 0.0584
C -0.1707 -3.6808 0.6662
N -2.1810 -2.2199 1.0856
H 0.0964 2.4849 2.1971
H -1.8667 -4.1166 1.9382
H 0.5908 -4.1767 1.2758
C -1.1023 1.3557 4.3977
C -1.3088 1.0160 2.9297
H 1.7673 0.5241 -3.5238
H 3.1057 0.2726 -2.3941
H 3.2321 3.7380 -4.8443
H -2.6716 -0.2477 0.9248
H 0.7837 3.4466 -3.4108
N -3.2685 -3.8256 -0.2214
C -1.2971 -3.2415 1.6177
C 2.6375 2.9192 -4.4437
C 0.6049 -1.3276 0.5422
H -2.1725 1.5782 2.5583
H 4.3998 2.0703 -3.5096
H -3.2090 -4.4813 0.5373
H 3.7886 1.0884 -4.8399
H -2.4705 -0.7702 3.3146
H -0.7372 -1.0165 3.1619
C -1.8075 -0.8137 1.2725
C -0.0980 1.4151 2.0931
H -0.9413 -0.4917 -0.6484
H 2.2028 4.2647 -2.7649
H 1.4658 -0.8282 0.0948
H -0.8624 -2.8400 2.5285
H 2.7629 2.4605 -1.4168
C 3.4908 1.7256 -4.0085
C 2.5914 1.0160 -3.0028
H -0.5487 -4.4202 -0.0377
H -4.0786 -3.9463 -0.8052
C -0.6157 -0.4093 0.3929
C 0.7299 1.7793 -1.4923
SMILES: C[C@H]1C[C@@H](NC(=O)C2CCCC2)[C@H]2CNCCN(C(N)=O)[C@H]2C1

53
C17H30N4O2
H -0.5634 -2.9766 -1.2010
C -3.2531 -1.0359 4.7330
H 3.2413 2.7799 -2.0519
H 2.2795 -0.8696 -2.5449
C 0.5756 0.2535 -0.6843
C -1.5767 -1.0452 1.6395
H -0.5277 2.1013 -0.5103
H -0.2941 0.7453 -2.5699
C -2.7886 -2.0206 3.6534
H 2.8020 3.5270 0.1720
H 0.2563 -3.9102 -3.4350
C -1.1723 -0.1885 3.9582
H 1.3896 -0.3608 -3.9865
N 1.8042 3.6953 -3.7270
C -1.4655 -1.4407 3.0961
C 0.1246 1.4772 0.1176
N 1.2729 2.2161 0.6438
H 1.0945 -2.4826 -0.8761
H -3.8464 -1.5141 5.5106
H -2.0992 0.4835 5.8274
H 0.9658 2.8017 1.4082
C 2.4990 2.2106 -1.4954
H 1.3779 4.2187 -4.4731
H -1.5807 0.6892 3.4531
H 0.2886 -1.7901 1.3163
H -2.5963 -2.9985 4.0947
C 0.7081 0.5567 -2.1769
H -0.5963 -1.5820 -3.2334
H -3.8614 -0.2536 4.2766
N -0.4889 -1.3282 0.8778
C 1.9656 3.0407 -0.3326
C 1.2829 -0.6310 -2.9357
H 1.5488 -0.0502 -0.2820
H 1.0709 -2.8400 -4.5787
C 0.9270 -3.0551 -3.5203
H 1.9995 4.2497 -2.9117
C 1.1333 2.4913 -3.5389
H -1.4259 -1.1467 5.8791
N 1.4589 1.7872 -2.4149
H -0.6579 -2.1649 3.2182
H -3.5264 -2.1426 2.8641
C 0.3705 -1.8430 -2.7892
H -0.4657 1.1549 0.9725
H 1.8933 -3.3423 -3.1011
C 0.1432 -2.1520 -1.3136
H -0.1055 -0.0292 4.1090
C -0.3620 -0.9519 -0.5176
H 1.3179 3.8285 -0.7507
C -1.9527 -0.4268 5.2479
H -1.3668 -0.6783 -0.8446
H 3.0075 1.3288 -1.1056
O -2.5585 -0.4665 1.1992
O 0.3330 2.0807 -4.3653
SMILES: C[C@H]1C[C@@H](NC(=O)C2CCCC2)[C@@H]2CNCCN(C(N)=O)[C@H]2C1

53
C17H30N4O2
C -2.0372 2.0726 -2.0722
H -1.9703 0.1316 -3.0435
H -3.2391 0.8167 -4.9965
H 2.3609 -0.6830 3.4856
H 1.0559 -3.4823 -0.9379
C -1.6535 3.1420 -3.1221
H 2.2262 -5.4832 1.7179
H -2.7475 2.4847 -1.3532
N -1.0187 1.2644 -0.0247
C 1.7535 -0.2463 2.6914
H 2.4469 0.1322 1.9335
C 1.3117 -2.4233 -1.0146
C -2.7033 0.9228 -2.8753
H -3.9973 2.1403 -4.1095
H 1.8617 -2.2849 -1.9473
C 1.4847 -3.6513 1.9057
C -0.7501 -1.6337 0.0851
C 0.0011 0.6973 0.8388
C 2.2232 -2.0623 0.1579
H -1.9157 1.4798 0.3753
C 0.1968 1.6051 2.0575
O 0.2309 1.3173 -1.9121
H -1.7448 -1.3092 -0.2256
C -0.8298 1.5389 -1.3381
N 2.1765 -4.6224 1.2016
C 0.8408 -1.3315 2.1207
H -1.1934 -0.6850 1.9262
H 2.5453 2.3072 3.4124
H -2.0929 3.2146 -5.2701
H -0.7803 1.9649 2.3925
H 0.3863 -1.8504 2.9602
H 0.7615 2.4863 1.7433
H 3.0247 -4.3672 0.7301
C -3.0794 1.5565 -4.2137
C 1.7418 1.8983 4.0277
H 1.1303 2.7320 4.3739
H 2.1912 1.4223 4.8990
H -1.0295 1.8967 -4.7687
H 0.1576 0.4762 3.8867
H 2.4373 -0.9938 0.1357
O 0.7841 -3.9582 2.8585
N 1.6154 -2.3657 1.4444
C -0.3200 -0.7415 1.2639
H 0.2844 -0.7143 -1.4355
H -0.8551 -2.6601 0.4450
C 0.9143 0.9077 3.2237
H -0.6233 3.4677 -2.9990
N 0.0910 -1.6508 -1.1010
H -3.5492 0.4876 -2.3453
H 0.9071 0.7000 0.2337
H -2.3029 4.0099 -3.0038
C -1.9015 2.4868 -4.4832
H 3.1916 -2.5601 0.0651
SMILES: C[C@@H]1C[C@H]2[C@H](CNCCN2C(N)=O)[C@@H](NC(=O)C2CCCC2)C1

44
C14H21N5O3S
H -1.8838 0.9230 -5.3024
C 0.6596 1.0110 3.7929
H -0.2184 1.4502 -5.0441
H -1.2459 -0.6979 2.1671
H -1.0522 -1.4299 -5.8578
H -2.6035 -0.3028 -2.8057
C -0.4047 -2.6698 -1.8528
H -0.0071 -2.2823 -4.7134
C -1.8307 -1.0105 -3.1083
C 1.5600 2.8000 6.0491
H 0.3209 0.6364 -2.3437
H -1.4211 1.6695 -3.7696
O 0.8331 -4.4889 -1.9321
C 0.6684 0.0262 2.6962
H -2.0054 -1.2893 -0.2168
H 1.1692 -0.9039 2.9387
N 1.7677 4.7757 6.7631
S 1.8595 1.4127 2.4801
C 1.6103 1.3329 5.9593
N 1.9164 3.4551 7.1156
N 0.7531 -3.1018 -2.1545
H 0.3726 -1.6437 0.5261
O 1.2091 3.5943 5.0487
H -0.9055 0.9264 1.5884
N 1.3661 4.9169 5.5946
C -0.7763 -1.2298 -1.9826
C 0.2216 -0.3572 -2.7834
H -0.2626 2.6764 4.0322
C -0.4718 -0.0641 1.7230
C -0.7374 -0.3688 -4.0038
H -1.1607 -3.3615 -1.4786
H 1.7360 -4.6865 -2.1895
C -1.0861 0.9975 -4.5608
C -1.1839 -0.6847 -0.6167
H -1.5798 0.3251 -0.7572
O -0.4942 1.7490 3.9361
H -2.3061 -1.9080 -3.5057
H 1.2098 -0.7832 -2.9411
N 1.2822 0.5559 5.0096
H 0.6126 -0.8914 -5.6043
H 2.0426 0.8918 6.8504
H 0.7733 -0.0283 -0.0216
C -0.0375 -0.6404 0.3831
C -0.2691 -1.3013 -5.1083
SMILES: CC1(C)CC(/C=N/O)(CCC[C@H]2S[C@]2(O)/N=C\c2nnno2)C1